# Isomers (computed, isolated molecules, 298.15 K, ±0.3 kcal/mol)

## C9H10OS2

isomer: ΔH relative to the lowest isomer listed (kcal/mol)
- C[S@@](=O)/C=C\C=C/c1cccs1: 5.6
- C[S@@](=O)/C=C/C=C/c1cccs1: 0.0
- C[S@@](=O)/C=C/C=C\c1cccs1: 2.9
- C[S@@](=O)/C=C\C=C\c1cccs1: 2.6

## C11H18F3N3O4S

- CCO[C@@H](C(F)(F)F)[C@](NC)(c1nc(CC)co1)S(N)(=O)=O: 2.4
- CCO[C@@H](C(F)(F)F)[C@@](NC)(c1nc(CC)co1)S(N)(=O)=O: 0.0

## C15H28N4OS

- CN[C@@H]1CC[C@@H](C=O)CC[C@@]1(CNN)/N=C/[C@H]1CCCS1: 0.6
- CN[C@@H]1CC[C@@H](C=O)CC[C@@]1(CNN)/N=C/[C@@H]1CCCS1: 0.0
- CN[C@@H]1CC[C@@H](C=O)CC[C@@]1(CNN)/N=C\[C@H]1CCCS1: 6.5
- CN[C@@H]1CC[C@@H](C=O)CC[C@@]1(CNN)/N=C\[C@@H]1CCCS1: 5.8

## C10H17NO

- CC(=O)CCN(C)/C=C/C1CC1: 0.0
- CC(=O)CCN(C)/C=C\C1CC1: 2.6